**Calculated bonds broken and formed (isolated molecules, 298.15 K, bond dissociation enthalpies in kcal/mol, machine-learned potential, ±0.5 kcal/mol)**

C#CC1CC1 + OO → C#CC1(O)CC1 + O
Broken: C-H in C#CC1CC1 99.5, O-O in OO 50.1
Formed: C-O in C#CC1(O)CC1 93.3, H-O in O 118.6
ΔH = 149.6 - 211.9 = -62.3 kcal/mol

CN(C)C(N)(O)Cc1ccco1 + ClCl → Cl + CN(C)C(N)(O)Cc1occc1Cl
Broken: H-C in CN(C)C(N)(O)Cc1ccco1 119.9, Cl-Cl in ClCl 57.8
Formed: H-Cl in Cl 103.0, C-Cl in CN(C)C(N)(O)Cc1occc1Cl 102.0
ΔH = 177.7 - 205.0 = -27.3 kcal/mol